Calculated conformers (gas phase, atoms numbered as in the SMILES, hydrogens last, machine-learned potential, ±0.1 kcal/mol)

O=C(c1ccccc1)[C@@H]1CCCC[C@@H]1O[C@]12CCO[C@H]1NCNC2:

| conformer | shape | energy above the lowest (kcal/mol) |
| --- | --- | --- |
| 1 | O1-C2-C3-C4 -168°; O1-C2-C9-C10 16°; C13-C14-O15-C16 103°; C14-O15-C16-C17 176°; C2 on C9 equatorial; O15 on C14 axial; O15 on C16 axial; C17 on C16 equatorial; O19 on C20 axial | 0.00 |
| 2 | O1-C2-C3-C4 16°; O1-C2-C9-C10 14°; C13-C14-O15-C16 104°; C14-O15-C16-C17 172°; C2 on C9 equatorial; O15 on C14 axial; O15 on C16 equatorial; C17 on C16 axial; O19 on C20 equatorial | 0.30 |
| 3 | O1-C2-C3-C4 47°; O1-C2-C9-C10 -167°; C13-C14-O15-C16 105°; C14-O15-C16-C17 -64°; C2 on C9 equatorial; O15 on C14 axial; O15 on C16 axial; C17 on C16 equatorial; O19 on C20 axial | 2.83 |
| 4 | O1-C2-C3-C4 -140°; O1-C2-C9-C10 -159°; C13-C14-O15-C16 99°; C14-O15-C16-C17 47°; C2 on C9 equatorial; O15 on C14 axial; O15 on C16 equatorial; C17 on C16 axial; O19 on C20 equatorial | 2.84 |
| 5 | O1-C2-C3-C4 -23°; O1-C2-C9-C10 127°; C13-C14-O15-C16 98°; C14-O15-C16-C17 -54°; C2 on C9 equatorial; O15 on C14 axial; O15 on C16 equatorial; C17 on C16 axial; O19 on C20 equatorial | 4.34 |

C=C[C@@H]1CN(OC)CCO1:

| conformer | shape | energy above the lowest (kcal/mol) |
| --- | --- | --- |
| 1 | C1-C2-C3-C4 118°; C4-N5-O6-C7 122°; C2 on C3 equatorial; O6 on N5 equatorial | 0.00 |
| 2 | C1-C2-C3-C4 -113°; C4-N5-O6-C7 121°; C2 on C3 equatorial; O6 on N5 equatorial | 0.26 |
| 3 | C1-C2-C3-C4 -10°; C4-N5-O6-C7 123°; C2 on C3 equatorial; O6 on N5 equatorial | 0.91 |
| 4 | C1-C2-C3-C4 118°; C4-N5-O6-C7 -122°; C2 on C3 equatorial; O6 on N5 axial | 1.16 |
| 5 | C1-C2-C3-C4 -112°; C4-N5-O6-C7 -122°; C2 on C3 equatorial; O6 on N5 axial | 1.54 |

O=C(COC(F)(F)F)NC[C@@H]1CO1:

| conformer | shape | energy above the lowest (kcal/mol) |
| --- | --- | --- |
| 1 | O1-C2-C3-O4 173°; C2-C3-O4-C5 169°; C3-O4-C5-F6 178°; O1-C2-N9-C10 -3°; C2-N9-C10-C11 -117° | 0.00 |
| 2 | O1-C2-C3-O4 -179°; C2-C3-O4-C5 180°; C3-O4-C5-F6 -179°; O1-C2-N9-C10 4°; C2-N9-C10-C11 94° | 0.33 |
| 3 | O1-C2-C3-O4 -174°; C2-C3-O4-C5 105°; C3-O4-C5-F6 64°; O1-C2-N9-C10 4°; C2-N9-C10-C11 112° | 0.76 |
| 4 | O1-C2-C3-O4 178°; C2-C3-O4-C5 -109°; C3-O4-C5-F6 -64°; O1-C2-N9-C10 3°; C2-N9-C10-C11 93° | 0.79 |
| 5 | O1-C2-C3-O4 -178°; C2-C3-O4-C5 -178°; C3-O4-C5-F6 -179°; O1-C2-N9-C10 0°; C2-N9-C10-C11 85° | 0.93 |

CC(C)COC(=O)NCC(N)=O:

| conformer | shape | energy above the lowest (kcal/mol) |
| --- | --- | --- |
| 1 | C1-C2-C4-O5 179°; C2-C4-O5-C6 -82°; C4-O5-C6-O7 -3°; O5-C6-N8-C9 -179°; C6-N8-C9-C10 81°; hydrogen bond N11-H···O7 2.06 Å | 0.00 |
| 2 | C1-C2-C4-O5 176°; C2-C4-O5-C6 177°; C4-O5-C6-O7 2°; O5-C6-N8-C9 178°; C6-N8-C9-C10 -81°; hydrogen bond N11-H···O7 2.06 Å | 0.21 |
| 3 | C1-C2-C4-O5 -63°; C2-C4-O5-C6 179°; C4-O5-C6-O7 0°; O5-C6-N8-C9 179°; C6-N8-C9-C10 -180° | 1.32 |
| 4 | C1-C2-C4-O5 173°; C2-C4-O5-C6 107°; C4-O5-C6-O7 3°; O5-C6-N8-C9 -177°; C6-N8-C9-C10 178° | 1.50 |
| 5 | C1-C2-C4-O5 62°; C2-C4-O5-C6 -179°; C4-O5-C6-O7 0°; O5-C6-N8-C9 180°; C6-N8-C9-C10 -180° | 1.62 |